Isomers, calculated (isolated molecules, 298.15 K):

C6H11NO3 (±0.2 kcal/mol):

isomer              enthalpy above the lowest of these (kcal/mol)
CC(=O)OC/C(O)=C/CN  0.0
CC(=O)OC/C(O)=C\CN  4.0

C9H11BO3 (±0.2 kcal/mol):

isomer                enthalpy above the lowest of these (kcal/mol)
OB(O)/C=C\OCc1ccccc1  0.0
OB(O)/C=C/OCc1ccccc1  0.7

C8H13NO2 (±0.5 kcal/mol):

isomer                             enthalpy above the lowest of these (kcal/mol)
C=CCCC(=O)CNC(C)=O                 0.0
CC[C@@](N)(O)Cc1ccco1              4.1
C=C(C)[C@@H](O)[C@@H](O)CCC#N      14.2
C=CC[C@@H]1C(=O)N[C@H]1COC         29.0
O/N=C/[C@@H]1C[C@@H]2CCC[C@@H]2O1  37.5
O/N=C(\CC1CCC1)[C@@H]1CO1          78.9